Calculated acidities (isolated molecules, 298.15 K, from a machine-learned potential, ±0.019 eV)

C=CN(N)C(=O)O:

ion formed: atom, deprotonation enthalpy (eV)
C=CN(N)C(=O)[O-]: O, 14.485

C=CNC(=O)O:

C=CNC(=O)[O-]: O, 14.687
C=C[N-]C(=O)O: N, 15.122

CC(=O)CNC(=O)O:

CC(=O)CNC(=O)[O-]: O, 14.748
CC(=O)C[N-]C(=O)O: N, 15.165
CC(=O)[CH-]NC(=O)O: C, 15.326
[CH2-]C(=O)CNC(=O)O: C, 15.410